## Conformers of O=C(/C=C/[C@H](O)C1CCC1)C1CCC1 (calculated, gas phase, atoms numbered as in the SMILES, hydrogens last, machine-learned potential, ±0.4 kJ/mol)

{"conformer": "1", "shape": "O1-C2-C3-C4 3°; C3-C4-C5-O6 4°; C4-C5-O6-H18 -174°; C4-C5-C7-C8 -68°; O1-C2-C11-C12 -1°", "relative_energy_kj_per_mol": 0.00}
{"conformer": "2", "shape": "O1-C2-C3-C4 6°; C3-C4-C5-O6 12°; C4-C5-O6-H18 61°; C4-C5-C7-C8 176°; O1-C2-C11-C12 5°", "relative_energy_kj_per_mol": 0.03}
{"conformer": "3", "shape": "O1-C2-C3-C4 177°; C3-C4-C5-O6 7°; C4-C5-O6-H18 60°; C4-C5-C7-C8 -65°; O1-C2-C11-C12 -100°", "relative_energy_kj_per_mol": 0.28}
{"conformer": "4", "shape": "O1-C2-C3-C4 177°; C3-C4-C5-O6 -126°; C4-C5-O6-H18 60°; C4-C5-C7-C8 -68°; O1-C2-C11-C12 -97°", "relative_energy_kj_per_mol": 0.34}
{"conformer": "5", "shape": "O1-C2-C3-C4 -6°; C3-C4-C5-O6 1°; C4-C5-O6-H18 175°; C4-C5-C7-C8 174°; O1-C2-C11-C12 -109°", "relative_energy_kj_per_mol": 1.45}